Electron affinities of radicals (computed, isolated molecules, 298.15 K, from a machine-learned potential, ±0.5 kcal/mol):

radical,anion,electron affinity (kcal/mol)
COC1=NN=C(C)[N]1,COc1nnc(C)[n-]1,64.8